**Computed interaction energies (isolated molecules, molecules kept rigid in the shapes that they have in contact, zero with the same shapes far apart, machine-learned potential, ±0.004 eV)**

NCC[C@@H](N)O and methanol (CO), N···H:

| distance (Å) | interaction energy (eV) |
| --- | --- |
| 1.52 | -0.142 |
| 1.72 | -0.329 |
| 1.92 | -0.369 |
| 2.12 | -0.347 |
| 2.32 | -0.303 |
| 2.62 | -0.231 |
| 2.92 | -0.170 |
| 3.42 | -0.102 |
| 3.92 | -0.063 |
| 4.92 | -0.028 |
| 5.92 | -0.013 |
| 7.92 | -0.005 |

O=CCC(=O)S and chlorobenzene (Clc1ccccc1), C···Cl:

| distance (Å) | interaction energy (eV) |
| --- | --- |
| 3.46 | -0.157 |
| 3.66 | -0.240 |
| 3.86 | -0.259 |
| 4.06 | -0.247 |
| 4.26 | -0.222 |
| 4.56 | -0.177 |
| 4.86 | -0.137 |
| 5.36 | -0.085 |
| 5.86 | -0.052 |
| 6.86 | -0.019 |
| 7.86 | -0.007 |
| 9.86 | 0.000 |

chloromethane (CCl) and fluorobenzene (Fc1ccccc1), Cl···C:

| distance (Å) | interaction energy (eV) |
| --- | --- |
| 3.27 | -0.062 |
| 3.47 | -0.121 |
| 3.67 | -0.135 |
| 3.87 | -0.127 |
| 4.07 | -0.112 |
| 4.37 | -0.086 |
| 4.67 | -0.065 |
| 5.17 | -0.040 |
| 5.67 | -0.025 |
| 6.67 | -0.011 |
| 7.67 | -0.006 |
| 9.67 | -0.002 |

urea (NC(N)=O) and methylphosphine (CP), H···P:

| distance (Å) | interaction energy (eV) |
| --- | --- |
| 2.33 | -0.104 |
| 2.53 | -0.176 |
| 2.73 | -0.193 |
| 2.93 | -0.184 |
| 3.13 | -0.164 |
| 3.43 | -0.130 |
| 3.73 | -0.101 |
| 4.23 | -0.065 |
| 4.73 | -0.044 |
| 5.73 | -0.021 |
| 6.73 | -0.010 |
| 8.73 | -0.005 |

CC(C)/C=C/Cl and acetaldehyde (CC=O), C···O:

| distance (Å) | interaction energy (eV) |
| --- | --- |
| 2.99 | -0.096 |
| 3.19 | -0.145 |
| 3.39 | -0.157 |
| 3.59 | -0.150 |
| 3.79 | -0.136 |
| 4.09 | -0.110 |
| 4.39 | -0.087 |
| 4.89 | -0.057 |
| 5.39 | -0.038 |
| 6.39 | -0.018 |
| 7.39 | -0.009 |
| 9.39 | -0.004 |

CC/C=C/Br and formamide (NC=O), Br···N:

| distance (Å) | interaction energy (eV) |
| --- | --- |
| 3.37 | -0.137 |
| 3.57 | -0.203 |
| 3.77 | -0.219 |
| 3.97 | -0.210 |
| 4.17 | -0.189 |
| 4.47 | -0.154 |
| 4.77 | -0.122 |
| 5.27 | -0.081 |
| 5.77 | -0.054 |
| 6.77 | -0.026 |
| 7.77 | -0.015 |
| 9.77 | -0.006 |